## Conformers (computed, gas phase, atoms numbered as in the SMILES, hydrogens last, ±0.4 kJ/mol)

### NCc1cc(CSc2cnc3ccccc3c2)c[nH]1

conformer  shape                                                                                      energy above the lowest (kJ/mol)
1          H20-N1-C2-C3 -67°; N1-C2-C3-C4 146°; C4-C5-C6-S7 -66°; C5-C6-S7-C8 -40°; C6-S7-C8-C9 -80°  0.0
2          H20-N1-C2-C3 -69°; N1-C2-C3-C4 143°; C4-C5-C6-S7 69°; C5-C6-S7-C8 58°; C6-S7-C8-C9 97°     1.1
3          H20-N1-C2-C3 -70°; N1-C2-C3-C4 145°; C4-C5-C6-S7 70°; C5-C6-S7-C8 53°; C6-S7-C8-C9 91°     1.4
4          H20-N1-C2-C3 172°; N1-C2-C3-C4 145°; C4-C5-C6-S7 -48°; C5-C6-S7-C8 -55°; C6-S7-C8-C9 151°  5.6
5          H20-N1-C2-C3 70°; N1-C2-C3-C4 -147°; C4-C5-C6-S7 -61°; C5-C6-S7-C8 -56°; C6-S7-C8-C9 143°  6.9

### NCc1cc(F)c(COCOC(=O)[C@@H]2CCCOCC2)c(F)n1

conformer  shape                                                                                          energy above the lowest (kJ/mol)
1          H24-N1-C2-C3 55°; N1-C2-C3-C4 122°; C5-C7-C8-O9 78°; C7-C8-O9-C10 80°; C8-O9-C10-O11 -73°      0.0
2          H24-N1-C2-C3 61°; N1-C2-C3-C4 -131°; C5-C7-C8-O9 77°; C7-C8-O9-C10 85°; C8-O9-C10-O11 -72°     0.5
3          H24-N1-C2-C3 61°; N1-C2-C3-C4 -127°; C5-C7-C8-O9 90°; C7-C8-O9-C10 -178°; C8-O9-C10-O11 68°    6.8
4          H24-N1-C2-C3 61°; N1-C2-C3-C4 -124°; C5-C7-C8-O9 103°; C7-C8-O9-C10 -70°; C8-O9-C10-O11 -66°   9.8
5          H24-N1-C2-C3 -53°; N1-C2-C3-C4 -133°; C5-C7-C8-O9 -77°; C7-C8-O9-C10 -69°; C8-O9-C10-O11 -67°  12.6

### NCc1cc(F)c(F)c(Cl)c1S(N)(=O)=O

conformer  shape                                                                                                            energy above the lowest (kJ/mol)
1          H16-N1-C2-C3 162°; N1-C2-C3-C4 114°; C9-C11-S12-N13 -94°; C11-S12-N13-H21 -57°; hydrogen bond N13-H···N1 2.12 Å  0.0
2          H16-N1-C2-C3 -48°; N1-C2-C3-C4 106°; C9-C11-S12-N13 59°; C11-S12-N13-H21 -105°; hydrogen bond N1-H···O15 2.28 Å  5.4
3          H16-N1-C2-C3 75°; N1-C2-C3-C4 -115°; C9-C11-S12-N13 92°; C11-S12-N13-H21 78°; hydrogen bond N13-H···N1 2.20 Å    6.1
4          H16-N1-C2-C3 80°; N1-C2-C3-C4 7°; C9-C11-S12-N13 56°; C11-S12-N13-H21 125°                                       6.9
5          H16-N1-C2-C3 81°; N1-C2-C3-C4 91°; C9-C11-S12-N13 -54°; C11-S12-N13-H21 105°; hydrogen bond N1-H···O14 2.25 Å    8.1

### NCc1cc(F)c2c(c1)CC[C@@H](OCc1nccnn1)CCC2

conformer  shape                                                                                                  energy above the lowest (kJ/mol)
1          H24-N1-C2-C3 67°; N1-C2-C3-C4 25°; C11-C12-O13-C14 -166°; C12-O13-C14-C15 47°; O13-C14-C15-N16 62°     0.0
2          H24-N1-C2-C3 57°; N1-C2-C3-C4 87°; C11-C12-O13-C14 -108°; C12-O13-C14-C15 71°; O13-C14-C15-N16 79°     4.8
3          H24-N1-C2-C3 56°; N1-C2-C3-C4 83°; C11-C12-O13-C14 -153°; C12-O13-C14-C15 87°; O13-C14-C15-N16 -79°    5.1
4          H24-N1-C2-C3 -57°; N1-C2-C3-C4 -87°; C11-C12-O13-C14 -66°; C12-O13-C14-C15 -67°; O13-C14-C15-N16 97°   6.3
5          H24-N1-C2-C3 -60°; N1-C2-C3-C4 80°; C11-C12-O13-C14 -149°; C12-O13-C14-C15 -171°; O13-C14-C15-N16 73°  8.8

### NCc1cc(NC(=O)c2conn2)cc2nsnc12

conformer  shape                                                                                        energy above the lowest (kJ/mol)
1          H20-N1-C2-C3 -62°; N1-C2-C3-C4 -116°; C4-C5-N6-C7 -179°; C5-N6-C7-O8 0°; N6-C7-C9-C10 -180°  0.0
2          H20-N1-C2-C3 76°; N1-C2-C3-C4 11°; C4-C5-N6-C7 -179°; C5-N6-C7-O8 1°; N6-C7-C9-C10 -180°     0.3
3          H20-N1-C2-C3 62°; N1-C2-C3-C4 114°; C4-C5-N6-C7 -10°; C5-N6-C7-O8 1°; N6-C7-C9-C10 180°      3.1
4          H20-N1-C2-C3 68°; N1-C2-C3-C4 117°; C4-C5-N6-C7 -180°; C5-N6-C7-O8 -1°; N6-C7-C9-C10 -180°   3.6

### NCc1cc(NCF)ccn1

conformer  shape                                                                    energy above the lowest (kJ/mol)
1          H12-N1-C2-C3 63°; N1-C2-C3-C4 -130°; C4-C5-N6-C7 4°; C5-N6-C7-F8 71°     0.0
2          H12-N1-C2-C3 62°; N1-C2-C3-C4 -129°; C4-C5-N6-C7 -175°; C5-N6-C7-F8 70°  0.1
3          H12-N1-C2-C3 52°; N1-C2-C3-C4 129°; C4-C5-N6-C7 -175°; C5-N6-C7-F8 71°   0.1
4          H12-N1-C2-C3 -169°; N1-C2-C3-C4 19°; C4-C5-N6-C7 -176°; C5-N6-C7-F8 71°  0.7
5          H12-N1-C2-C3 -168°; N1-C2-C3-C4 25°; C4-C5-N6-C7 9°; C5-N6-C7-F8 70°     1.6